**Bond dissociation enthalpies (calculated, isolated molecules, 298.15 K, ±0.4 kcal/mol)**

C=CC(=C)C=CN(C)C:

| bond | radicals formed | bond dissociation enthalpy (kcal/mol) |
| --- | --- | --- |
| C-N | C=CC(=C)C=C[N]C + methyl radical, [CH3] | 63.8 |
| C-H | [CH2]N(C)C=CC(=C)C=C + hydrogen atom, [H] | 91.2 |
| C-N | [CH]=CC(=C)C=C + C[N]C | 97.4 |
| C-H | C=[C]C(=C)C=CN(C)C + hydrogen atom, [H] | 101.5 |
| C-H | C=CC(=C)[C]=CN(C)C + hydrogen atom, [H] | 103.9 |
| C-C | vinyl radical, [CH]=C + C=[C]C=CN(C)C | 103.9 |
| C-C | C=[C]C=C + [CH]=CN(C)C | 105.6 |
| C-H | C=CC(=C)C=[C]N(C)C + hydrogen atom, [H] | 106.9 |
| C-H | [CH]=CC(=C)C=CN(C)C + hydrogen atom, [H] | 111.1 |
| C-H | [CH]=C(C=C)C=CN(C)C + hydrogen atom, [H] | 112.4 |

C=CC(=C)C=O:

| bond | radicals formed | bond dissociation enthalpy (kcal/mol) |
| --- | --- | --- |
| C-C | C=[C]C=C + formyl radical, [CH]=O | 85.9 |
| C-H | C=CC(=C)[C]=O + hydrogen atom, [H] | 90.3 |
| C-H | C=[C]C(=C)C=O + hydrogen atom, [H] | 102.2 |
| C-H | [CH]=CC(=C)C=O + hydrogen atom, [H] | 111.0 |
| C-H | [CH]=C(C=C)C=O + hydrogen atom, [H] | 113.0 |
| C-C | vinyl radical, [CH]=C + C=[C]C=O | 115.9 |

C=CC(=C)CC:

| bond | radicals formed | bond dissociation enthalpy (kcal/mol) |
| --- | --- | --- |
| C-C | [CH2]C(=C)C=C + methyl radical, [CH3] | 78.0 |
| C-H | C=CC(=C)[CH]C + hydrogen atom, [H] | 87.8 |
| C-C | C=[C]C=C + ethyl radical, [CH2]C | 90.8 |
| C-H | [CH2]CC(=C)C=C + hydrogen atom, [H] | 101.5 |
| C-H | C=[C]C(=C)CC + hydrogen atom, [H] | 102.2 |
| C-H | [CH]=CC(=C)CC + hydrogen atom, [H] | 111.0 |
| C-H | [CH]=C(C=C)CC + hydrogen atom, [H] | 112.4 |
| C-C | vinyl radical, [CH]=C + C=[C]CC | 112.6 |

C=CC(=C)CC#N:

| bond | radicals formed | bond dissociation enthalpy (kcal/mol) |
| --- | --- | --- |
| C-H | C=CC(=C)[CH]C#N + hydrogen atom, [H] | 84.5 |
| C-C | C=[C]C=C + [CH2]C#N | 84.8 |
| C-H | C=[C]C(=C)CC#N + hydrogen atom, [H] | 103.6 |
| C-C | [CH2]C(=C)C=C + [C]#N | 109.0 |
| C-H | [CH]=CC(=C)CC#N + hydrogen atom, [H] | 110.9 |
| C-H | [CH]=C(C=C)CC#N + hydrogen atom, [H] | 113.2 |
| C-C | vinyl radical, [CH]=C + C=[C]CC#N | 115.1 |

C=CC(=C)CC(C)=O:

| bond | radicals formed | bond dissociation enthalpy (kcal/mol) |
| --- | --- | --- |
| C-C | [CH2]C(=C)C=C + acetyl radical, C[C]=O | 72.2 |
| C-C | C=CC(=C)C[C]=O + methyl radical, [CH3] | 85.4 |
| C-C | C=[C]C=C + [CH2]C(C)=O | 86.2 |
| C-H | C=CC(=C)[CH]C(C)=O + hydrogen atom, [H] | 86.6 |
| C-H | [CH2]C(=O)CC(=C)C=C + hydrogen atom, [H] | 96.3 |
| C-H | C=[C]C(=C)CC(C)=O + hydrogen atom, [H] | 102.8 |
| C-H | [CH]=CC(=C)CC(C)=O + hydrogen atom, [H] | 111.8 |
| C-H | [CH]=C(C=C)CC(C)=O + hydrogen atom, [H] | 112.7 |
| C-C | vinyl radical, [CH]=C + C=[C]CC(C)=O | 114.0 |

C=CC(=C)CF:

| bond | radicals formed | bond dissociation enthalpy (kcal/mol) |
| --- | --- | --- |
| C-H | C=CC(=C)[CH]F + hydrogen atom, [H] | 87.3 |
| C-C | C=[C]C=C + [CH2]F | 92.5 |
| C-F | [CH2]C(=C)C=C + fluorine atom, [F] | 100.0 |
| C-H | C=[C]C(=C)CF + hydrogen atom, [H] | 102.7 |
| C-H | [CH]=CC(=C)CF + hydrogen atom, [H] | 110.7 |
| C-H | [CH]=C(C=C)CF + hydrogen atom, [H] | 113.2 |
| C-C | vinyl radical, [CH]=C + C=[C]CF | 114.3 |

C=CC(=C)CO:

| bond | radicals formed | bond dissociation enthalpy (kcal/mol) |
| --- | --- | --- |
| C-O | [CH2]C(=C)C=C + hydroxyl radical, [OH] | 81.8 |
| C-H | C=CC(=C)[CH]O + hydrogen atom, [H] | 83.1 |
| C-C | C=[C]C=C + [CH2]O | 87.8 |
| C-H | C=[C]C(=C)CO + hydrogen atom, [H] | 102.0 |
| O-H | C=CC(=C)C[O] + hydrogen atom, [H] | 105.0 |
| C-H | [CH]=CC(=C)CO + hydrogen atom, [H] | 110.7 |
| C-H | [CH]=C(C=C)CO + hydrogen atom, [H] | 112.4 |
| C-C | vinyl radical, [CH]=C + C=[C]CO | 113.6 |

C=CC(=C)N:

| bond | radicals formed | bond dissociation enthalpy (kcal/mol) |
| --- | --- | --- |
| N-H | C=CC(=C)[NH] + hydrogen atom, [H] | 90.8 |
| C-N | C=[C]C=C + amino radical, [NH2] | 93.5 |
| C-H | C=[C]C(=C)N + hydrogen atom, [H] | 105.1 |
| C-H | [CH]=CC(=C)N + hydrogen atom, [H] | 110.9 |
| C-C | vinyl radical, [CH]=C + C=[C]N | 112.4 |
| C-H | [CH]=C(N)C=C + hydrogen atom, [H] | 114.0 |